Calculated electron affinities of radicals (isolated molecules, 298.15 K, ±2 kJ/mol)

radical,anion,electron affinity (kJ/mol)
[NH]CC1C=CCC=C1,[NH-]CC1C=CCC=C1,87
[NH]Cc1ccccc1Br,[NH-]Cc1ccccc1Br,116
[NH]c1nn[nH]c1OCC#Cc1ccc2c3c(nnc2c1)CC3,[NH-]c1nn[nH]c1OCC#Cc1ccc2c3c(nnc2c1)CC3,168
COC(=O)[CH]OC(=O)NCF,COC(=O)[CH-]OC(=O)NCF,177
C=C[CH]C(=O)NCC=O,C=C[CH-]C(=O)NCC=O,177
C=CCC(=O)N[CH]C=O,C=CCC(=O)N[CH-]C=O,184
[NH]c1cc(CO)ccn1,[NH-]c1cc(CO)ccn1,210
Nc1cc(C[O])ccn1,Nc1cc(C[O-])ccn1,224
NC1=C(OCC#Cc2ccc3c4c(nnc3c2)CC4)[N]N=N1,Nc1nn[n-]c1OCC#Cc1ccc2c3c(nnc2c1)CC3,262
[CH2]C(=O)c1ccc(C#N)nc1,[CH2-]C(=O)c1ccc(C#N)nc1,265
C=CCC(=O)[N]CC=O,C=CCC(=O)[N-]CC=O,311
COC(=O)COC(=O)[N]CF,COC(=O)COC(=O)[N-]CF,314
COCOC(=O)c1cccc(C([NH])=O)c1,COCOC(=O)c1cccc(C([NH-])=O)c1,318